Acidities of C=CCC(O)CS (calculated, isolated molecules, 298.15 K, ±0.4 kcal/mol)

ion formed,atom,deprotonation enthalpy (kcal/mol)
C=CCC(O)C[S-],S,342.7